# Bond strengths of COC(=O)CNC(=O)C(C)N (computed, gas phase, 298.15 K, ±2 kJ/mol)

bond	radicals formed	bond dissociation enthalpy (kJ/mol)
C-O	methyl radical ([CH3]) + CC(N)C(=O)NCC([O])=O	370.7
C-O	methoxy radical (C[O]) + CC(N)C(=O)NC[C]=O	421.2
C-C	CO[C]=O + [CH2]NC(=O)C(C)N	360.9
C-N	[CH2]C(=O)OC + CC(N)C([NH])=O	392.5
C-N	COC(=O)C[NH] + CC(N)[C]=O	409.4
C-C	COC(=O)CN[C]=O + C[CH]N	346.7
C-C	COC(=O)CNC(=O)[CH]N + methyl radical ([CH3])	324.6
C-N	C[CH]C(=O)NCC(=O)OC + amino radical ([NH2])	341.6
C-H	[CH2]OC(=O)CNC(=O)C(C)N + hydrogen atom ([H])	418.9
C-H	COC(=O)[CH]NC(=O)C(C)N + hydrogen atom ([H])	350.1
N-H	COC(=O)C[N]C(=O)C(C)N + hydrogen atom ([H])	459.7
C-H	COC(=O)CNC(=O)[C](C)N + hydrogen atom ([H])	343.5
C-H	[CH2]C(N)C(=O)NCC(=O)OC + hydrogen atom ([H])	428.3
N-H	COC(=O)CNC(=O)C(C)[NH] + hydrogen atom ([H])	421.0